**Enthalpies of isomers (computed, gas phase, 298.15 K)**

C7H12N2O3 (±0.2 kcal/mol):

isomer: ΔH relative to the lowest isomer listed (kcal/mol)
- NCO[C@]12CC[C@@H](C(N)=O)[C@H]1O2: 0.0
- NCO[C@]12CC[C@H](C(N)=O)[C@H]1O2: 1.7

C5H8O5S (±0.2 kcal/mol):

- CS(=O)(=O)/C=C/OCC(=O)O: 0.0
- CS(=O)(=O)/C=C\OCC(=O)O: 1.3

C6H10F3N (±0.2 kcal/mol):

- CN(C)C/C=C/C(F)(F)F: 0.0
- CN(C)C/C=C\C(F)(F)F: 2.2

C9H15NO2 (±0.2 kcal/mol):

- C1C[C@H]2[C@H](CN1)CO[C@H]1CO[C@@H]21: 0.0
- C1C[C@H]2[C@@H](CN1)CO[C@@H]1CO[C@H]21: 1.5
- C1C[C@H]2[C@@H](CN1)CO[C@H]1CO[C@@H]21: 2.3
- C1C[C@H]2[C@@H](CN1)CO[C@H]1CO[C@H]21: 19.3

C14H20N4OS (±0.9 kcal/mol):

- CS[C@H]1CCN[C@@H]2CCCC[C@]21C(=O)c1ncncn1: 0.0
- c1c(O[C@H]2CC[C@H]3NCCC[C@@H]3S2)nnc2c1CCN2: 12.1
- CC(C)(C)[C@H]1CC[C@H](C#Cc2ncsn2)N[C@@H]1C(N)=O: 17.5
- O=C(Nc1cnnnc1)[C@H]1CCCC[C@@H]2CCSC[C@@H]21: 23.7
- O/N=C/[C@H]1CC[C@@H]2CC[C@H](/C=N/c3csnn3)C[C@H]2C1: 45.5

C9H15O2P (±0.2 kcal/mol):

- C=C[C@H](O/C=C/P(C)C)[C@@H]1CO1: 0.0
- C=C[C@H](O/C=C/P(C)C)[C@H]1CO1: 0.5
- C=C[C@H](O/C=C\P(C)C)[C@@H]1CO1: 1.4
- C=C[C@H](O/C=C\P(C)C)[C@H]1CO1: 1.6

C11H14O3 (±0.6 kcal/mol):

- CO[C@H](Cc1ccccc1)OC(C)=O: 0.0
- CC(=O)O[C@H](C)COc1ccccc1: 0.7
- COc1ccc([C@H](C)OC(C)=O)cc1: 1.6
- C=C(C)C[C@H](OC(C)=O)c1ccco1: 20.1
- COCCC(=O)c1ccc(OC)cc1: 24.9
- C=C(CO/C=C/CCO)c1ccco1: 55.5

C8H10O (±0.4 kcal/mol):

- C=C(C)C=C=CC(C)=O: 0.0
- C=CC/C=C/C(=C)C=O: 0.6
- C#CCC(=C)/C=C/OC: 31.2
- CC#CCC#CCCO: 36.4
- C#CCC=C=CCCO: 39.5